# Proton affinities of ClCC1CCCO1, calculated (gas phase, 298.15 K, from a machine-learned potential, ±1.8 kJ/mol)

{"ion_formed": "ClCC1CCC[OH+]1", "atom": "O", "proton_affinity_kj_per_mol": 833}